Tautomers (calculated, isolated molecules, 298.15 K, ±1.7 kJ/mol):

| tautomer A | tautomer B | ΔH (A to B) (kJ/mol) | ΔG (A to B) (kJ/mol) |
| --- | --- | --- | --- |
| CC(=O)NC(C)OO | CC(O)=NC(C)OO | 56 | 55 |
| CC(=O)NC(C)OO | C=C(O)NC(C)OO | 103 | 103 |
| CC(=O)Nc1nccs1 | CC(O)=Nc1nccs1 | 19 | 22 |
| CC(=O)Nc1nccs1 | C=C(O)Nc1nccs1 | 96 | 98 |
| CC(=O)Nc1nccs1 | CC(=O)N=c1[nH]ccs1 | 27 | 28 |
| CC(=O)Nc1nccs1 | C=C(O)N=c1[nH]ccs1 | 127 | 129 |
| CC(=O)OC(C)CBr | C=C(O)OC(C)CBr | 113 | 115 |
| NCC=CO | NCCC=O | -23 | -25 |
| NCNNc1cnno1 | NCNN=c1cn[nH]o1 | 70 | 69 |
| NCNNc1cnno1 | NCN=NC1=CNNO1 | 168 | 168 |
| N#CCC=CC=CN | N#CCC=CCC=N | 19 | 17 |